**Reaction energies, computed (gas phase, 298.15 K, ±0.6 kcal/mol)**

reaction: type | heat of reaction (kcal/mol) | Gibbs energy of reaction (kcal/mol)
[N-]=[N+]=NCC(O)C[N+](=O)[O-] + hydrogen ([H][H]) = NCC(O)C[N+](=O)[O-] + nitrogen (N#N): reduction of the azide with hydrogen | -78.3 | -80.1
[N-]=[N+]=NCC(O)C[N+](=O)[O-] = [N-]=[N+]=NC=CC[N+](=O)[O-] + water (O): loss of water | 9.9 | -2.0
[N-]=[N+]=NCC(O)C[N+](=O)[O-] = [N-]=[N+]=NCC=C[N+](=O)[O-] + water (O): loss of water | 13.9 | 2.0
[N-]=[N+]=NCC(O)C[N+](=O)[O-] = [N-]=[N+]=NCC(=O)C[N+](=O)[O-] + hydrogen ([H][H]): loss of hydrogen from the alcohol | 22.0 | 12.8
[N-]=[N+]=NCC(O)C[N+](=O)[O-] + acetylene (C#C) = O=[N+]([O-])CC(O)Cn1ccnn1: addition of acetylene to the azide | -67.2 | -54.2
[N-]=[N+]=NCC(O)C[N+](=O)[O-] + methane (C) = CC(O)CN=[N+]=[N-] + nitromethane (C[N+](=O)[O-]): exchange of groups with methane | 3.4 | 0.1
[N-]=[N+]=NCC(O)C[N+](=O)[O-] + methane (C) = CC(O)C[N+](=O)[O-] + methyl azide (CN=[N+]=[N-]): exchange of groups with methane | 3.6 | 1.0
[N-]=[N+]=NCC(O)C[N+](=O)[O-] + chlorine (ClCl) = [N-]=[N+]=NC(Cl)C(O)C[N+](=O)[O-] + hydrogen chloride (Cl): chlorination of a saturated carbon | -28.9 | -28.4
C#CCC(=NC)OC + hydrogen ([H][H]) = C=CCC(=NC)OC: hydrogenation of the C#C bond to C=C | -41.7 | -32.6
C#CCC(=NC)OC + chlorine (ClCl) = C#CC(Cl)C(=NC)OC + hydrogen chloride (Cl): chlorination of a saturated carbon | -23.3 | -22.2
C#CCC(=NC)OC + chlorine (ClCl) = C#CCC(=NC)OCCl + hydrogen chloride (Cl): chlorination of a saturated carbon | -29.0 | -28.5
C#CCC(=NC)OC + methane (C) = ethylacetylene (C#CCC) + CN=COC: exchange of groups with methane | 3.9 | 2.5
C#CCC(=NC)OC + hydrogen ([H][H]) = C#CCC(NC)OC: hydrogenation of the C=N bond | -15.1 | -6.0
C#CCC(=NC)OC + methane (C) = propyne (C#CC) + CN=C(C)OC: exchange of groups with methane | -0.7 | -2.1